# Computed bond lengths and angles (isolated molecules, atoms numbered as in the SMILES, hydrogens last)

## C#CCC(=C)/C=C/C#N

{"bond": "C1#C2", "length_angstrom": 1.204}
{"bond": "C2-C3", "length_angstrom": 1.459}
{"bond": "C3-C4", "length_angstrom": 1.511}
{"bond": "C4=C5", "length_angstrom": 1.340}
{"bond": "C4-C6", "length_angstrom": 1.456}
{"bond": "C6=C7", "length_angstrom": 1.344}
{"bond": "C7-C8", "length_angstrom": 1.427}
{"bond": "C8#N9", "length_angstrom": 1.159}
{"bond": "C1-H10", "length_angstrom": 1.062}
{"bond": "C3-H11", "length_angstrom": 1.093}
{"bond": "C3-H12", "length_angstrom": 1.093}
{"bond": "C5-H13", "length_angstrom": 1.081}
{"bond": "C5-H14", "length_angstrom": 1.080}
{"bond": "C6-H15", "length_angstrom": 1.083}
{"bond": "C7-H16", "length_angstrom": 1.080}

{"angle": "C1-C2-C3", "value_degrees": 179.9}
{"angle": "C2-C3-C4", "value_degrees": 114.4}
{"angle": "C3-C4-C5", "value_degrees": 123.1}
{"angle": "C3-C4-C6", "value_degrees": 117.5}
{"angle": "C5-C4-C6", "value_degrees": 119.4}
{"angle": "C4-C6-C7", "value_degrees": 125.0}
{"angle": "C6-C7-C8", "value_degrees": 121.4}
{"angle": "C7-C8-N9", "value_degrees": 179.2}

## C1C[C@H]2CCN[C@@H]3CCC[C@]23C1

{"bond": "C1-C2", "length_angstrom": 1.545}
{"bond": "C2-C3", "length_angstrom": 1.541}
{"bond": "C3-C4", "length_angstrom": 1.526}
{"bond": "C4-C5", "length_angstrom": 1.520}
{"bond": "C5-N6", "length_angstrom": 1.457}
{"bond": "N6-C7", "length_angstrom": 1.460}
{"bond": "C7-C8", "length_angstrom": 1.527}
{"bond": "C8-C9", "length_angstrom": 1.545}
{"bond": "C9-C10", "length_angstrom": 1.542}
{"bond": "C10-C11", "length_angstrom": 1.531}
{"bond": "C11-C12", "length_angstrom": 1.533}
{"bond": "C12-C1", "length_angstrom": 1.535}
{"bond": "C11-C3", "length_angstrom": 1.536}
{"bond": "C11-C7", "length_angstrom": 1.538}
{"bond": "C1-H13", "length_angstrom": 1.089}
{"bond": "C1-H14", "length_angstrom": 1.090}
{"bond": "C2-H15", "length_angstrom": 1.089}
{"bond": "C2-H16", "length_angstrom": 1.090}
{"bond": "C3-H17", "length_angstrom": 1.095}
{"bond": "C4-H18", "length_angstrom": 1.092}
{"bond": "C4-H19", "length_angstrom": 1.091}
{"bond": "C5-H20", "length_angstrom": 1.101}
{"bond": "C5-H21", "length_angstrom": 1.090}
{"bond": "N6-H22", "length_angstrom": 1.012}
{"bond": "C7-H23", "length_angstrom": 1.101}
{"bond": "C8-H24", "length_angstrom": 1.091}
{"bond": "C8-H25", "length_angstrom": 1.090}
{"bond": "C9-H26", "length_angstrom": 1.089}
{"bond": "C9-H27", "length_angstrom": 1.088}
{"bond": "C10-H28", "length_angstrom": 1.089}
{"bond": "C10-H29", "length_angstrom": 1.091}
{"bond": "C12-H30", "length_angstrom": 1.093}
{"bond": "C12-H31", "length_angstrom": 1.091}

{"angle": "C2-C1-C12", "value_degrees": 105.4}
{"angle": "C1-C2-C3", "value_degrees": 106.4}
{"angle": "C2-C3-C4", "value_degrees": 114.0}
{"angle": "C2-C3-C11", "value_degrees": 104.8}
{"angle": "C4-C3-C11", "value_degrees": 113.5}
{"angle": "C3-C4-C5", "value_degrees": 111.3}
{"angle": "C4-C5-N6", "value_degrees": 108.7}
{"angle": "C5-N6-C7", "value_degrees": 112.1}
{"angle": "N6-C7-C8", "value_degrees": 109.1}
{"angle": "N6-C7-C11", "value_degrees": 109.0}
{"angle": "C8-C7-C11", "value_degrees": 103.7}
{"angle": "C7-C8-C9", "value_degrees": 105.5}
{"angle": "C8-C9-C10", "value_degrees": 105.8}
{"angle": "C9-C10-C11", "value_degrees": 105.7}

## C1C[C@H]2CCN[C@@H]3CCC[C@@]23C1

{"bond": "C1-C2", "length_angstrom": 1.562}
{"bond": "C2-C3", "length_angstrom": 1.517}
{"bond": "C3-C4", "length_angstrom": 1.514}
{"bond": "C4-C5", "length_angstrom": 1.558}
{"bond": "C5-N6", "length_angstrom": 1.490}
{"bond": "N6-C7", "length_angstrom": 1.449}
{"bond": "C7-C8", "length_angstrom": 1.513}
{"bond": "C8-C9", "length_angstrom": 1.563}
{"bond": "C9-C10", "length_angstrom": 1.567}
{"bond": "C10-C11", "length_angstrom": 1.534}
{"bond": "C11-C12", "length_angstrom": 1.534}
{"bond": "C12-C1", "length_angstrom": 1.563}
{"bond": "C11-C3", "length_angstrom": 1.525}
{"bond": "C11-C7", "length_angstrom": 1.521}
{"bond": "C1-H13", "length_angstrom": 1.089}
{"bond": "C1-H14", "length_angstrom": 1.089}
{"bond": "C2-H15", "length_angstrom": 1.091}
{"bond": "C2-H16", "length_angstrom": 1.089}
{"bond": "C3-H17", "length_angstrom": 1.098}
{"bond": "C4-H18", "length_angstrom": 1.092}
{"bond": "C4-H19", "length_angstrom": 1.090}
{"bond": "C5-H20", "length_angstrom": 1.090}
{"bond": "C5-H21", "length_angstrom": 1.096}
{"bond": "N6-H22", "length_angstrom": 1.011}
{"bond": "C7-H23", "length_angstrom": 1.106}
{"bond": "C8-H24", "length_angstrom": 1.090}
{"bond": "C8-H25", "length_angstrom": 1.089}
{"bond": "C9-H26", "length_angstrom": 1.088}
{"bond": "C9-H27", "length_angstrom": 1.089}
{"bond": "C10-H28", "length_angstrom": 1.089}
{"bond": "C10-H29", "length_angstrom": 1.091}
{"bond": "C12-H30", "length_angstrom": 1.090}
{"bond": "C12-H31", "length_angstrom": 1.091}

{"angle": "C2-C1-C12", "value_degrees": 106.9}
{"angle": "C1-C2-C3", "value_degrees": 100.1}
{"angle": "C2-C3-C4", "value_degrees": 129.6}
{"angle": "C2-C3-C11", "value_degrees": 102.5}
{"angle": "C4-C3-C11", "value_degrees": 111.2}
{"angle": "C3-C4-C5", "value_degrees": 106.6}
{"angle": "C4-C5-N6", "value_degrees": 112.5}
{"angle": "C5-N6-C7", "value_degrees": 107.1}
{"angle": "N6-C7-C8", "value_degrees": 126.0}
{"angle": "N6-C7-C11", "value_degrees": 109.9}
{"angle": "C8-C7-C11", "value_degrees": 102.6}
{"angle": "C7-C8-C9", "value_degrees": 99.4}
{"angle": "C8-C9-C10", "value_degrees": 107.1}
{"angle": "C9-C10-C11", "value_degrees": 101.1}

## O=[N+]([O-])[C@H](c1cnsn1)c1nc2cncnc2c2nn[nH]c12

{"bond": "O1=N2", "length_angstrom": 1.216}
{"bond": "N2-O3", "length_angstrom": 1.218}
{"bond": "N2-C4", "length_angstrom": 1.517}
{"bond": "C4-C5", "length_angstrom": 1.500}
{"bond": "C5:C6", "length_angstrom": 1.416}
{"bond": "C6:N7", "length_angstrom": 1.322}
{"bond": "N7:S8", "length_angstrom": 1.619}
{"bond": "S8:N9", "length_angstrom": 1.624}
{"bond": "C4-C10", "length_angstrom": 1.507}
{"bond": "C10:N11", "length_angstrom": 1.306}
{"bond": "N11:C12", "length_angstrom": 1.374}
{"bond": "C12:C13", "length_angstrom": 1.408}
{"bond": "C13:N14", "length_angstrom": 1.316}
{"bond": "N14:C15", "length_angstrom": 1.354}
{"bond": "C15:N16", "length_angstrom": 1.316}
{"bond": "N16:C17", "length_angstrom": 1.348}
{"bond": "C17:C18", "length_angstrom": 1.421}
{"bond": "C18:N19", "length_angstrom": 1.366}
{"bond": "N19:N20", "length_angstrom": 1.298}
{"bond": "N20:N21", "length_angstrom": 1.344}
{"bond": "N21:C22", "length_angstrom": 1.349}
{"bond": "N9:C5", "length_angstrom": 1.325}
{"bond": "C22:C10", "length_angstrom": 1.423}
{"bond": "C17:C12", "length_angstrom": 1.410}
{"bond": "C22:C18", "length_angstrom": 1.389}
{"bond": "C4-H23", "length_angstrom": 1.086}
{"bond": "C6-H24", "length_angstrom": 1.079}
{"bond": "C13-H25", "length_angstrom": 1.083}
{"bond": "C15-H26", "length_angstrom": 1.081}
{"bond": "N21-H27", "length_angstrom": 1.008}

{"angle": "O1-N2-O3", "value_degrees": 126.4}
{"angle": "O1-N2-C4", "value_degrees": 115.8}
{"angle": "O3-N2-C4", "value_degrees": 117.8}
{"angle": "N2-C4-C5", "value_degrees": 107.2}
{"angle": "N2-C4-C10", "value_degrees": 112.0}
{"angle": "C5-C4-C10", "value_degrees": 114.9}
{"angle": "C4-C5-C6", "value_degrees": 125.1}
{"angle": "C4-C5-N9", "value_degrees": 121.5}
{"angle": "C6-C5-N9", "value_degrees": 113.4}
{"angle": "C5-C6-N7", "value_degrees": 113.5}
{"angle": "C6-N7-S8", "value_degrees": 107.1}
{"angle": "N7-S8-N9", "value_degrees": 99.1}
{"angle": "S8-N9-C5", "value_degrees": 106.9}
{"angle": "C4-C10-N11", "value_degrees": 114.9}

## FC(F)(F)OC[C@H](c1ccccc1)C1CCNCC1

{"bond": "F1-C2", "length_angstrom": 1.322}
{"bond": "C2-F3", "length_angstrom": 1.338}
{"bond": "C2-F4", "length_angstrom": 1.341}
{"bond": "C2-O5", "length_angstrom": 1.334}
{"bond": "O5-C6", "length_angstrom": 1.442}
{"bond": "C6-C7", "length_angstrom": 1.521}
{"bond": "C7-C8", "length_angstrom": 1.512}
{"bond": "C8:C9", "length_angstrom": 1.397}
{"bond": "C9:C10", "length_angstrom": 1.390}
{"bond": "C10:C11", "length_angstrom": 1.391}
{"bond": "C11:C12", "length_angstrom": 1.389}
{"bond": "C12:C13", "length_angstrom": 1.391}
{"bond": "C7-C14", "length_angstrom": 1.537}
{"bond": "C14-C15", "length_angstrom": 1.528}
{"bond": "C15-C16", "length_angstrom": 1.519}
{"bond": "C16-N17", "length_angstrom": 1.457}
{"bond": "N17-C18", "length_angstrom": 1.456}
{"bond": "C18-C19", "length_angstrom": 1.521}
{"bond": "C13:C8", "length_angstrom": 1.394}
{"bond": "C19-C14", "length_angstrom": 1.529}
{"bond": "C6-H20", "length_angstrom": 1.089}
{"bond": "C6-H21", "length_angstrom": 1.089}
{"bond": "C7-H22", "length_angstrom": 1.096}
{"bond": "C9-H23", "length_angstrom": 1.081}
{"bond": "C10-H24", "length_angstrom": 1.081}
{"bond": "C11-H25", "length_angstrom": 1.081}
{"bond": "C12-H26", "length_angstrom": 1.081}
{"bond": "C13-H27", "length_angstrom": 1.083}
{"bond": "C14-H28", "length_angstrom": 1.095}
{"bond": "C15-H29", "length_angstrom": 1.094}
{"bond": "C15-H30", "length_angstrom": 1.091}
{"bond": "C16-H31", "length_angstrom": 1.090}
{"bond": "C16-H32", "length_angstrom": 1.102}
{"bond": "N17-H33", "length_angstrom": 1.011}
{"bond": "C18-H34", "length_angstrom": 1.089}
{"bond": "C18-H35", "length_angstrom": 1.102}
{"bond": "C19-H36", "length_angstrom": 1.094}
{"bond": "C19-H37", "length_angstrom": 1.091}

{"angle": "F1-C2-F3", "value_degrees": 108.3}
{"angle": "F1-C2-F4", "value_degrees": 108.0}
{"angle": "F1-C2-O5", "value_degrees": 108.5}
{"angle": "F3-C2-F4", "value_degrees": 106.4}
{"angle": "F3-C2-O5", "value_degrees": 112.9}
{"angle": "F4-C2-O5", "value_degrees": 112.6}
{"angle": "C2-O5-C6", "value_degrees": 115.2}
{"angle": "O5-C6-C7", "value_degrees": 108.3}
{"angle": "C6-C7-C8", "value_degrees": 111.6}
{"angle": "C6-C7-C14", "value_degrees": 112.9}
{"angle": "C8-C7-C14", "value_degrees": 112.6}
{"angle": "C7-C8-C9", "value_degrees": 121.6}
{"angle": "C7-C8-C13", "value_degrees": 119.9}
{"angle": "C9-C8-C13", "value_degrees": 118.5}